Electron affinities of radicals, calculated (isolated molecules, 298.15 K, ±0.5 kcal/mol)

radical: anion; electron affinity (kcal/mol)
NC(=O)N1CC[N]CC1: NC(=O)N1CC[N-]CC1; 27.2
CN(C)CC=Cc1cccc([NH])c1: CN(C)CC=Cc1cccc([NH-])c1; 40.5
[CH2]C(=O)OCCCC1CC1: [CH2-]C(=O)OCCCC1CC1; 42.5
[NH]C(=N)CCc1ccccc1: N=C([NH-])CCc1ccccc1; 50.8
C[C](CS(C)(=O)=O)C(=O)O: C[C-](CS(C)(=O)=O)C(=O)O; 54.6
[CH2]C(=O)OC(O)C(=O)OCCO: [CH2-]C(=O)OC(O)C(=O)OCCO; 57.3
CC(=O)OC(O)C(=O)OCC[O]: CC(=O)OC(O)C(=O)OCC[O-]; 60.7
[NH]C(=O)N1CCNCC1: [NH-]C(=O)N1CCNCC1; 62.4
CC([CH]S(C)(=O)=O)C(=O)O: CC([CH-]S(C)(=O)=O)C(=O)O; 63.3
[CH2]S(=O)(=O)CC(C)C(=O)O: [CH2-]S(=O)(=O)CC(C)C(=O)O; 67.2
CC(C)c1ccc(Cl)c(C#N)c1[C](F)C(=O)c1nsc(Cl)n1: CC(C)c1ccc(Cl)c(C#N)c1[C-](F)C(=O)c1nsc(Cl)n1; 69.2
CC(CS(C)(=O)=O)C([O])=O: CC(CS(C)(=O)=O)C(=O)[O-]; 94.8